# Computed conformers (gas phase, atoms numbered as in the SMILES, hydrogens last, from a machine-learned potential, ±0.4 kJ/mol)

## CC(=O)c1cc(Cl)no1

conformer: shape; relative energy (kJ/mol)
1: C1-C2-C4-C5 -180°; 0.00
2: C1-C2-C4-C5 0°; 9.22

## CCOc1cc(C(N)=O)co1

conformer: shape | relative energy (kJ/mol)
1: C1-C2-O3-C4 180°; C2-O3-C4-C5 -2°; C5-C6-C7-N8 -169°; C6-C7-N8-H18 23° | 0.00
2: C1-C2-O3-C4 -179°; C2-O3-C4-C5 -1°; C5-C6-C7-N8 -6°; C6-C7-N8-H18 -171° | 0.96
3: C1-C2-O3-C4 81°; C2-O3-C4-C5 0°; C5-C6-C7-N8 -169°; C6-C7-N8-H18 172° | 3.87
4: C1-C2-O3-C4 79°; C2-O3-C4-C5 5°; C5-C6-C7-N8 -5°; C6-C7-N8-H18 -18° | 5.43
5: C1-C2-O3-C4 179°; C2-O3-C4-C5 -180°; C5-C6-C7-N8 0°; C6-C7-N8-H18 180° | 6.46

## CO[C@@H]1C[C@@H]1/C=C\F

1: C1-O2-C3-C4 155°; C4-C5-C6-C7 143° | 0.00
2: C1-O2-C3-C4 -82°; C4-C5-C6-C7 136° | 3.13